Calculated geometry (isolated molecules, Å, at the energy minimum)

20
C8H11N
H 0.152 -0.460 -2.062
H 1.484 -0.945 -1.007
C 0.159 -2.153 1.263
H -1.722 1.066 0.683
H -1.869 -1.915 2.162
H -0.713 -0.547 2.517
C -0.975 -1.380 1.883
H -1.044 3.181 -0.402
H 2.420 1.138 -1.969
H 1.280 3.256 -1.459
C -0.457 2.286 -0.530
H 0.036 -3.216 1.124
N -0.072 -0.013 -0.010
C 1.454 1.156 -1.486
C -0.674 -1.232 0.425
C 0.824 2.308 -1.212
C -0.842 1.135 0.060
C 0.765 -0.148 -1.195
H 1.160 -1.821 1.491
H -1.363 -1.695 -0.277
SMILES: C1=CCN(C2CC2)C=C1

20
C9H8ClNS
H 0.145 0.561 -2.035
C 1.385 -0.963 0.728
C -3.027 1.794 1.590
C 0.785 -0.062 -1.424
C 2.487 -1.587 0.166
C 2.735 -1.437 -1.194
C -2.906 1.055 0.463
N -0.582 0.409 0.565
C 1.896 -0.673 -1.992
Cl 4.123 -2.196 -1.895
C 0.513 -0.213 -0.063
S -1.827 2.182 2.767
H 3.157 -2.178 0.771
C -1.718 0.406 -0.040
H -1.828 -0.124 -0.990
H 1.180 -1.059 1.785
H -3.994 2.219 1.824
H 2.118 -0.549 -3.041
H -3.797 0.932 -0.137
H -0.845 1.483 2.152
SMILES: S/C=C\C=N\c1ccc(Cl)cc1

23
C9H7N3OS3
H -1.378 1.124 -2.056
H 2.622 2.985 2.620
H -3.347 0.361 -1.402
C -1.488 -0.498 -0.664
O -5.079 -0.808 -0.428
C 0.580 0.489 -1.504
N -3.764 -1.164 -0.119
C -0.799 0.431 -1.459
C 1.308 -0.407 -0.725
C -2.944 -0.409 -0.748
N 4.491 2.378 1.966
C 3.182 2.342 1.959
N 2.516 1.491 1.122
H 1.088 1.215 -2.121
S 3.078 -0.394 -0.773
S -1.379 -2.640 1.179
C -0.738 -1.403 0.114
C 3.406 0.824 0.434
C 0.659 -1.339 0.067
S 5.016 1.276 0.851
H 1.240 -2.029 0.664
H -5.597 -1.433 0.084
H -2.674 -2.391 0.938
SMILES: O/N=C/c1ccc(Sc2ncns2)cc1S

23
C9H7N3OS3
S 0.770 2.384 1.547
C 0.739 0.911 0.565
C 0.662 -2.629 -1.800
H -0.806 -2.456 2.102
H -0.147 -3.315 -1.575
O 2.468 -2.188 -3.041
C -3.095 2.499 1.713
H 2.932 -2.669 -3.730
C 0.322 -1.450 0.351
H 1.509 -0.150 -2.546
N -1.916 1.885 1.396
S -0.193 -2.991 1.043
H 1.472 1.914 -1.185
N -3.099 3.691 2.255
H 0.029 -0.324 2.162
C 0.339 -0.294 1.127
S -1.522 4.164 2.402
H -4.028 1.994 1.517
C 1.165 0.971 -0.758
C -0.939 2.692 1.724
C 1.183 -0.187 -1.520
C 0.755 -1.407 -0.988
N 1.401 -3.044 -2.760
SMILES: O/N=C\c1ccc(Sc2ncns2)cc1S